**Deprotonation enthalpies of OCc1ccncn1 (computed, gas phase, 298.15 K, ±1.9 kJ/mol)**

ion formed: atom | deprotonation enthalpy (kJ/mol)
[O-]Cc1ccncn1: O | 1521